Distorted molecules, calculated positions (Å) and forces (kJ/mol/Å, ±0.9). Atoms in the order of the SMILES, hydrogens last

# C[S@@](=O)[C@@H]1N[C@H]1[S@@](C)=O

Energy above the relaxed shape: 676.8 kJ/mol

18
positions, forces
C -3.036 0.455 -0.878 -734.4 177.3 1421.0
S -2.385 -0.371 0.623 334.1 -344.4 -452.3
O -1.908 -1.789 0.022 -224.6 194.9 170.7
C -0.752 0.397 0.371 68.0 -102.5 498.7
N 0.184 0.277 -0.599 -133.8 -33.4 -373.8
C 0.553 -0.692 0.407 40.0 1037.9 161.3
S 2.024 0.135 1.201 -361.4 -1226.2 844.0
C 3.115 -0.660 0.326 135.8 -394.0 -603.3
O 2.046 1.459 1.088 -4.4 1152.6 -302.1
H -2.440 0.532 -1.470 1131.3 -30.0 -1258.2
H -3.051 1.496 -0.548 -53.7 36.9 40.9
H -3.965 0.159 -0.865 -448.1 -170.1 -146.2
H -0.737 1.136 1.170 87.4 50.8 -30.7
H 0.687 1.121 -0.765 74.5 39.1 9.0
H 0.301 -1.547 0.084 -105.5 -658.7 -148.1
H 3.055 -1.824 0.171 -65.8 213.2 76.8
H 4.111 -0.518 0.508 232.6 86.9 121.5
H 2.980 -0.251 -0.692 28.0 -30.1 -29.2

# O=C(O)CCC(=S)C(F)(F)F

Energy above the relaxed shape: 256.5 kJ/mol

16
positions, forces
O 0.477 0.481 -2.710 -98.8 -265.1 160.1
C -0.163 -0.409 -2.138 -239.3 166.1 -375.1
O -1.097 -1.244 -2.933 125.6 77.1 522.4
C -0.370 -0.614 -0.694 475.7 -245.4 149.2
C 0.684 0.287 0.041 69.9 215.6 -36.0
C 0.713 0.117 1.639 365.7 -569.8 -668.5
S 1.422 -1.315 2.103 -45.8 162.8 41.9
C -0.262 0.804 2.272 -170.9 625.0 438.8
F -1.452 0.848 1.736 -36.3 -15.4 -76.4
F 0.199 2.178 2.432 -52.2 -115.8 -156.5
F -0.370 0.529 3.520 -89.9 -165.8 219.9
H -0.811 -1.108 -3.779 96.7 62.0 -353.8
H 0.142 -1.676 -0.519 -168.8 152.0 -21.4
H -1.321 -0.543 -0.233 -103.4 -9.6 -31.5
H 1.763 0.110 -0.437 -238.8 44.9 125.7
H 0.307 1.342 -0.237 110.5 -118.1 61.5